Heats of reaction (computed, isolated molecules, 298.15 K, from a machine-learned potential, ±0.03 eV)

reaction	type	heat of reaction (eV)	Gibbs energy of reaction (eV)
O=C(O)c1ccnc(-c2ccccc2)n1 + ClCl (chlorine) = O=C(O)c1ccnc(-c2ccc(Cl)cc2)n1 + Cl (hydrogen chloride)	chlorination of the aromatic ring	-1.269	-1.244
O=C(O)c1ccnc(-c2ccccc2)n1 + O[N+](=O)[O-] (nitric acid) = O=C(O)c1ccnc(-c2ccccc2[N+](=O)[O-])n1 + O (water)	nitration of the aromatic ring with nitric acid	-1.041	-0.967
O=C(O)c1ccnc(-c2ccccc2)n1 + O[N+](=O)[O-] (nitric acid) = O=C(O)c1nc(-c2ccccc2)ncc1[N+](=O)[O-] + O (water)	nitration of the aromatic ring with nitric acid	-0.791	-0.735
CC(C)C1CCC(C#N)CC1 + O (water) = CC(C)C1CCC(C(N)=O)CC1	addition of water to the C≡N bond	-0.703	-0.251
CC(C)C1CCC(C#N)CC1 + C (methane) = C#N (hydrogen cyanide) + CC1CCC(C(C)C)CC1	exchange of groups with methane	0.431	0.411
CC(C)C1CCC(C#N)CC1 + ClCl (chlorine) = CC(CCl)C1CCC(C#N)CC1 + Cl (hydrogen chloride)	chlorination of a saturated carbon	-1.274	-1.235
CC(C)C1CCC(C#N)CC1 + ClCl (chlorine) = CC(C)(Cl)C1CCC(C#N)CC1 + Cl (hydrogen chloride)	chlorination of a saturated carbon	-1.444	-1.392
CSC1CCCC(C#N)O1 + C (methane) = C#N (hydrogen cyanide) + CSC1CCCC(C)O1	exchange of groups with methane	0.177	0.161
CSC1CCCC(C#N)O1 + O (water) = CSC1CCCC(C(N)=O)O1	addition of water to the C≡N bond	-0.972	-0.480
CSC1CCCC(C#N)O1 + OO (hydrogen peroxide) = CS(=O)C1CCCC(C#N)O1 + O (water)	oxidation of the sulfur atom with hydrogen peroxide	-2.117	-2.053
CSC1CCCC(C#N)O1 + ClCl (chlorine) = N#CC1CCCC(SCCl)O1 + Cl (hydrogen chloride)	chlorination of a saturated carbon	-1.139	-1.100
C=CCC(=O)N(C)CO + Br (hydrogen bromide) = CN(CO)C(=O)CCCBr	addition of hydrogen bromide to the C=C bond	-0.835	-0.351
C=CCC(=O)N(C)CO + ClCl (chlorine) = C=CCC(=O)N(CO)CCl + Cl (hydrogen chloride)	chlorination of a saturated carbon	-1.330	-1.295
C=CCC(=O)N(C)CO + Br (hydrogen bromide) = CC(Br)CC(=O)N(C)CO	addition of hydrogen bromide to the C=C bond	-0.883	-0.406
C=CCC(=O)N(C)CO + C=CC=C (1,3-butadiene) = CN(CO)C(=O)CC1CC=CCC1	Diels-Alder reaction with 1,3-butadiene	-1.761	-1.110
C=Cc1cccc2cc(F)[nH]c12 + Br (hydrogen bromide) = Fc1cc2cccc(CCBr)c2[nH]1	addition of hydrogen bromide to the C=C bond	-0.678	-0.206
C=Cc1cccc2cc(F)[nH]c12 + C (methane) = C=C (ethylene) + Cc1cccc2cc(F)[nH]c12	exchange of groups with methane	0.282	0.215
C=Cc1cccc2cc(F)[nH]c12 + Cl (hydrogen chloride) = CC(Cl)c1cccc2cc(F)[nH]c12	addition of hydrogen chloride to the C=C bond	-0.682	-0.216
C=Cc1cccc2cc(F)[nH]c12 + C=CC=C (1,3-butadiene) = Fc1cc2cccc(C3CC=CCC3)c2[nH]1	Diels-Alder reaction with 1,3-butadiene	-1.622	-0.953
COc1ccc(C2C=CC(O)C=C2)cc1 + Cl (hydrogen chloride) = COc1ccc(C2C=CC(O)CC2Cl)cc1	addition of hydrogen chloride to the C=C bond	-0.635	-0.135
COc1ccc(C2C=CC(O)C=C2)cc1 + [H][H] (hydrogen) = COc1ccc(C2C=CC(O)CC2)cc1	hydrogenation of the C=C bond	-1.175	-0.788
COc1ccc(C2C=CC(O)C=C2)cc1 + BrBr (bromine) = COc1ccc(C2C=CC(O)C(Br)C2Br)cc1	addition of bromine to the C=C bond	-1.229	-0.692
COc1ccc(C2C=CC(O)C=C2)cc1 + Br (hydrogen bromide) = COc1ccc(C2C=CC(O)C(Br)C2)cc1	addition of hydrogen bromide to the C=C bond	-0.764	-0.272